Effects of one substituent, computed (isolated molecules)

**Length of the C-S bond**

{"substituent": "nitro", "molecule": "O=[N+]([O-])CNS(=O)(=O)c1cccc(C2CC2)c1", "length_of_the_c_s_bond_angstrom": 1.756}
{"substituent": "chloro", "molecule": "O=S(=O)(NCCl)c1cccc(C2CC2)c1", "length_of_the_c_s_bond_angstrom": 1.759}
{"substituent": "trifluoromethyl", "molecule": "O=S(=O)(NCC(F)(F)F)c1cccc(C2CC2)c1", "length_of_the_c_s_bond_angstrom": 1.761}
{"substituent": "methoxycarbonyl", "molecule": "COC(=O)CNS(=O)(=O)c1cccc(C2CC2)c1", "length_of_the_c_s_bond_angstrom": 1.761}
{"substituent": "vinyl", "molecule": "C=CCNS(=O)(=O)c1cccc(C2CC2)c1", "length_of_the_c_s_bond_angstrom": 1.761}
{"substituent": "ethynyl", "molecule": "C#CCNS(=O)(=O)c1cccc(C2CC2)c1", "length_of_the_c_s_bond_angstrom": 1.761}
{"substituent": "carboxy", "molecule": "O=C(O)CNS(=O)(=O)c1cccc(C2CC2)c1", "length_of_the_c_s_bond_angstrom": 1.762}
{"substituent": "mercapto", "molecule": "O=S(=O)(NCS)c1cccc(C2CC2)c1", "length_of_the_c_s_bond_angstrom": 1.764}
{"substituent": "methylthio", "molecule": "CSCNS(=O)(=O)c1cccc(C2CC2)c1", "length_of_the_c_s_bond_angstrom": 1.764}
{"substituent": "acetyl", "molecule": "CC(=O)CNS(=O)(=O)c1cccc(C2CC2)c1", "length_of_the_c_s_bond_angstrom": 1.765}
{"substituent": "methyl", "molecule": "CCNS(=O)(=O)c1cccc(C2CC2)c1", "length_of_the_c_s_bond_angstrom": 1.766}
{"substituent": "acetoxy", "molecule": "CC(=O)OCNS(=O)(=O)c1cccc(C2CC2)c1", "length_of_the_c_s_bond_angstrom": 1.766}

**Length of the C=O bond**

{"substituent": "bromo", "molecule": "C=CCC(=O)Nc1cccc(Br)c1", "length_of_the_c_o_bond_angstrom": 1.214}
{"substituent": "chloro", "molecule": "C=CCC(=O)Nc1cccc(Cl)c1", "length_of_the_c_o_bond_angstrom": 1.214}
{"substituent": "carboxy", "molecule": "C=CCC(=O)Nc1cccc(C(=O)O)c1", "length_of_the_c_o_bond_angstrom": 1.215}
{"substituent": "methoxycarbonyl", "molecule": "C=CCC(=O)Nc1cccc(C(=O)OC)c1", "length_of_the_c_o_bond_angstrom": 1.215}
{"substituent": "cyclopropyl", "molecule": "C=CCC(=O)Nc1cccc(C2CC2)c1", "length_of_the_c_o_bond_angstrom": 1.215}
{"substituent": "phenyl", "molecule": "C=CCC(=O)Nc1cccc(-c2ccccc2)c1", "length_of_the_c_o_bond_angstrom": 1.216}
{"substituent": "mercapto", "molecule": "C=CCC(=O)Nc1cccc(S)c1", "length_of_the_c_o_bond_angstrom": 1.216}
{"substituent": "vinyl", "molecule": "C=CCC(=O)Nc1cccc(C=C)c1", "length_of_the_c_o_bond_angstrom": 1.216}
{"substituent": "amino", "molecule": "C=CCC(=O)Nc1cccc(N)c1", "length_of_the_c_o_bond_angstrom": 1.216}
{"substituent": "tert-butyl", "molecule": "C=CCC(=O)Nc1cccc(C(C)(C)C)c1", "length_of_the_c_o_bond_angstrom": 1.216}
{"substituent": "carbamoyl", "molecule": "C=CCC(=O)Nc1cccc(C(N)=O)c1", "length_of_the_c_o_bond_angstrom": 1.217}
{"substituent": "dimethylamino", "molecule": "C=CCC(=O)Nc1cccc(N(C)C)c1", "length_of_the_c_o_bond_angstrom": 1.217}

**Length of the O-O bond**

{"substituent": "methoxycarbonyl", "molecule": "COC(=O)CCOO", "length_of_the_o_o_bond_angstrom": 1.446}
{"substituent": "methoxymethyl", "molecule": "COCCCOO", "length_of_the_o_o_bond_angstrom": 1.447}
{"substituent": "methylsulfonyl", "molecule": "CS(=O)(=O)CCOO", "length_of_the_o_o_bond_angstrom": 1.447}
{"substituent": "isopropenyl", "molecule": "C=C(C)CCOO", "length_of_the_o_o_bond_angstrom": 1.448}
{"substituent": "4-aminophenyl", "molecule": "Nc1ccc(CCOO)cc1", "length_of_the_o_o_bond_angstrom": 1.448}
{"substituent": "phenoxy", "molecule": "OOCCOc1ccccc1", "length_of_the_o_o_bond_angstrom": 1.448}
{"substituent": "trifluoromethyl", "molecule": "OOCCC(F)(F)F", "length_of_the_o_o_bond_angstrom": 1.454}
{"substituent": "isopropyl", "molecule": "CC(C)CCOO", "length_of_the_o_o_bond_angstrom": 1.455}
{"substituent": "phenyl", "molecule": "OOCCc1ccccc1", "length_of_the_o_o_bond_angstrom": 1.455}
{"substituent": "fluoromethyl", "molecule": "OOCCCF", "length_of_the_o_o_bond_angstrom": 1.455}
{"substituent": "4-chlorophenyl", "molecule": "OOCCc1ccc(Cl)cc1", "length_of_the_o_o_bond_angstrom": 1.455}
{"substituent": "trifluoromethoxy", "molecule": "OOCCOC(F)(F)F", "length_of_the_o_o_bond_angstrom": 1.455}